# Calculated enthalpies of isomers of C7H8F6 (isolated molecules, 298.15 K, from a machine-learned potential, ±0.2 kcal/mol)

| isomer | enthalpy above the lowest of these (kcal/mol) |
| --- | --- |
| FC(F)(F)[C@@H]1CCC[C@H]1C(F)(F)F | 0.0 |
| FC(F)(F)[C@@H]1CCC[C@@H]1C(F)(F)F | 2.1 |